# Acidities, computed (isolated molecules, 298.15 K, ±0.7 kcal/mol)

## O=S(=O)(NC(F)(F)NS(=O)(=O)C12CCCC1NCC2)c1nnon1

ion formed: atom; deprotonation enthalpy (kcal/mol)
- O=S(=O)([N-]C(F)(F)NS(=O)(=O)C12CCCC1NCC2)c1nnon1: N; 305.1
- O=S(=O)(NC(F)(F)[N-]S(=O)(=O)C12CCCC1NCC2)c1nnon1: N; 308.4

## O=S(=O)(NC(O)c1ccccc1)c1ccncn1

- O=S(=O)([N-]C(O)c1ccccc1)c1ccncn1: N; 331.0

## O=S(=O)(NC1(CC2CCc3nc[nH]c3S2)CO1)C1CCOC1

- O=S(=O)([N-]C1(CC2CCc3nc[nH]c3S2)CO1)C1CCOC1: N; 330.2
- O=S(=O)(NC1(CC2CCc3nc[n-]c3S2)CO1)C1CCOC1: N; 334.7
- O=S(=O)(NC1(CC2CCc3nc[nH]c3S2)CO1)[C-]1CCOC1: C; 357.2